**Deprotonation enthalpies, calculated (gas phase, 298.15 K, machine-learned potential, ±2 kJ/mol)**

CS(=O)(=O)N1CCC(C(=O)O)CC1=O:

{"ion_formed": "CS(=O)(=O)N1CCC(C(=O)[O-])CC1=O", "atom": "O", "deprotonation_enthalpy_kj_per_mol": 1365.3}
{"ion_formed": "CS(=O)(=O)N1CCC(C(=O)O)[CH-]C1=O", "atom": "C", "deprotonation_enthalpy_kj_per_mol": 1462.9}
{"ion_formed": "CS(=O)(=O)N1CC[C-](C(=O)O)CC1=O", "atom": "C", "deprotonation_enthalpy_kj_per_mol": 1475.1}
{"ion_formed": "[CH2-]S(=O)(=O)N1CCC(C(=O)O)CC1=O", "atom": "C", "deprotonation_enthalpy_kj_per_mol": 1498.0}

CS(=O)(=O)N1CCC(C(F)(F)F)CC1=O:

{"ion_formed": "CS(=O)(=O)N1CCC(C(F)(F)F)[CH-]C1=O", "atom": "C", "deprotonation_enthalpy_kj_per_mol": 1451.9}
{"ion_formed": "[CH2-]S(=O)(=O)N1CCC(C(F)(F)F)CC1=O", "atom": "C", "deprotonation_enthalpy_kj_per_mol": 1485.5}

CS(=O)(=O)N1CCC(C(N)=O)CC1=O:

{"ion_formed": "CS(=O)(=O)N1CCC(C([NH-])=O)CC1=O", "atom": "N", "deprotonation_enthalpy_kj_per_mol": 1428.1}
{"ion_formed": "CS(=O)(=O)N1CCC(C(N)=O)[CH-]C1=O", "atom": "C", "deprotonation_enthalpy_kj_per_mol": 1447.8}
{"ion_formed": "[CH2-]S(=O)(=O)N1CCC(C(N)=O)CC1=O", "atom": "C", "deprotonation_enthalpy_kj_per_mol": 1502.8}
{"ion_formed": "CS(=O)(=O)N1CC[C-](C(N)=O)CC1=O", "atom": "C", "deprotonation_enthalpy_kj_per_mol": 1505.9}

CS(=O)(=O)N1CCC(CN)CC1=O:

{"ion_formed": "CS(=O)(=O)N1CCC(CN)[CH-]C1=O", "atom": "C", "deprotonation_enthalpy_kj_per_mol": 1478.9}
{"ion_formed": "[CH2-]S(=O)(=O)N1CCC(CN)CC1=O", "atom": "C", "deprotonation_enthalpy_kj_per_mol": 1507.1}
{"ion_formed": "CS(=O)(=O)N1CCC(C[NH-])CC1=O", "atom": "N", "deprotonation_enthalpy_kj_per_mol": 1581.6}

CS(=O)(=O)N1CCC(CO)CC1=O:

{"ion_formed": "CS(=O)(=O)N1CCC(CO)[CH-]C1=O", "atom": "C", "deprotonation_enthalpy_kj_per_mol": 1471.1}
{"ion_formed": "CS(=O)(=O)N1CCC(C[O-])CC1=O", "atom": "O", "deprotonation_enthalpy_kj_per_mol": 1482.4}
{"ion_formed": "[CH2-]S(=O)(=O)N1CCC(CO)CC1=O", "atom": "C", "deprotonation_enthalpy_kj_per_mol": 1505.6}

CS(=O)(=O)N1CCC(Cl)CC1=O:

{"ion_formed": "[CH2-]S(=O)(=O)N1CCC(Cl)CC1=O", "atom": "C", "deprotonation_enthalpy_kj_per_mol": 1497.4}

CS(=O)(=O)N1CCC(N)CC1=O:

{"ion_formed": "CS(=O)(=O)N1CCC(N)[CH-]C1=O", "atom": "C", "deprotonation_enthalpy_kj_per_mol": 1480.8}
{"ion_formed": "[CH2-]S(=O)(=O)N1CCC(N)CC1=O", "atom": "C", "deprotonation_enthalpy_kj_per_mol": 1509.9}
{"ion_formed": "CS(=O)(=O)N1CCC([NH-])CC1=O", "atom": "N", "deprotonation_enthalpy_kj_per_mol": 1568.2}

CS(=O)(=O)N1CCC(O)CC1=O:

{"ion_formed": "CS(=O)(=O)N1CCC(O)[CH-]C1=O", "atom": "C", "deprotonation_enthalpy_kj_per_mol": 1454.0}
{"ion_formed": "CS(=O)(=O)N1CCC([O-])CC1=O", "atom": "O", "deprotonation_enthalpy_kj_per_mol": 1484.0}
{"ion_formed": "[CH2-]S(=O)(=O)N1CCC(O)CC1=O", "atom": "C", "deprotonation_enthalpy_kj_per_mol": 1501.0}

CS(=O)(=O)N1CCC(S)CC1=O:

{"ion_formed": "CS(=O)(=O)N1CCC([S-])CC1=O", "atom": "S", "deprotonation_enthalpy_kj_per_mol": 1397.6}
{"ion_formed": "CS(=O)(=O)N1CCC(S)[CH-]C1=O", "atom": "C", "deprotonation_enthalpy_kj_per_mol": 1454.7}
{"ion_formed": "[CH2-]S(=O)(=O)N1CCC(S)CC1=O", "atom": "C", "deprotonation_enthalpy_kj_per_mol": 1493.8}

CSC1CCN(C(C)(C)C)C(=O)C1:

{"ion_formed": "CSC1[CH-]C(=O)N(C(C)(C)C)CC1", "atom": "C", "deprotonation_enthalpy_kj_per_mol": 1528.6}

CSC1CCN(C(F)(F)F)C(=O)C1:

{"ion_formed": "CSC1[CH-]C(=O)N(C(F)(F)F)CC1", "atom": "C", "deprotonation_enthalpy_kj_per_mol": 1478.2}

CSC1CCN(C)C(=O)C1:

{"ion_formed": "CSC1[CH-]C(=O)N(C)CC1", "atom": "C", "deprotonation_enthalpy_kj_per_mol": 1534.0}